Electron affinities of radicals (calculated, isolated molecules, 298.15 K, from a machine-learned potential, ±2 kJ/mol):

{"radical": "C=CCC(N)[CH]C(N)=O", "anion": "C=CCC(N)[CH-]C(N)=O", "electron_affinity_kj_per_mol": 165}
{"radical": "C=CCC(N)CC([NH])=O", "anion": "C=CCC(N)CC([NH-])=O", "electron_affinity_kj_per_mol": 289}